## Conformers, computed (isolated molecules, atoms numbered as in the SMILES, hydrogens last, machine-learned potential, ±0.1 kcal/mol)

### FC(F)c1ccc(-c2ccc(C(F)(F)F)cc2)o1

conformer: shape, energy above the lowest (kcal/mol)
1: F1-C2-C4-C5 -110°; C6-C7-C8-C9 -180°; C10-C11-C12-F13 24°, 0.00
2: F1-C2-C4-C5 60°; C6-C7-C8-C9 179°; C10-C11-C12-F13 89°, 0.78

### C#CN1CCc2cc(C#N)c(C)c(S(=O)(=O)c3cc[nH]c3)c2CC1

1: C11-C13-S14-O15 -8°; C13-S14-C17-C18 60°, 0.00
2: C11-C13-S14-O15 6°; C13-S14-C17-C18 -60°, 0.65
3: C11-C13-S14-O15 71°; C13-S14-C17-C18 -56°, 1.08
4: C11-C13-S14-O15 -138°; C13-S14-C17-C18 129°, 1.17
5: C11-C13-S14-O15 141°; C13-S14-C17-C18 61°, 1.41

### CC(=O)NC[Si](C)(C)[C@@H]1CCC[C@@](Cl)([N+](=O)[O-])C1

1: C1-C2-N4-C5 -178°; C2-N4-C5-Si6 94°; N4-C5-Si6-C7 -73°; C5-Si6-C9-C10 -179°; C12-C13-N15-O16 155°; Si6 on C9 equatorial; Cl14 on C13 equatorial; N15 on C13 axial; hydrogen bond N4-H···O16 2.28 Å, 0.00
2: C1-C2-N4-C5 179°; C2-N4-C5-Si6 -99°; N4-C5-Si6-C7 -52°; C5-Si6-C9-C10 56°; C12-C13-N15-O16 -30°; Si6 on C9 equatorial; Cl14 on C13 equatorial; N15 on C13 axial, 0.07
3: C1-C2-N4-C5 180°; C2-N4-C5-Si6 97°; N4-C5-Si6-C7 51°; C5-Si6-C9-C10 74°; C12-C13-N15-O16 152°; Si6 on C9 equatorial; Cl14 on C13 equatorial; N15 on C13 axial, 0.35
4: C1-C2-N4-C5 179°; C2-N4-C5-Si6 -91°; N4-C5-Si6-C7 -76°; C5-Si6-C9-C10 -71°; C12-C13-N15-O16 -26°; Si6 on C9 equatorial; Cl14 on C13 equatorial; N15 on C13 axial, 2.40
5: C1-C2-N4-C5 -178°; C2-N4-C5-Si6 -89°; N4-C5-Si6-C7 177°; C5-Si6-C9-C10 75°; C12-C13-N15-O16 155°; Si6 on C9 equatorial; Cl14 on C13 equatorial; N15 on C13 axial, 3.18

### CC(C)(c1nc2cccnc2s1)C(F)(F)F

1: C1-C2-C4-N5 -1°; C1-C2-C13-F14 63°, 0.00
2: C1-C2-C4-N5 -119°; C1-C2-C13-F14 -60°, 1.85

### COC(C)(C)C[N+](=O)[O-]

1: C1-O2-C3-C4 -175°; O2-C3-C6-N7 53°; C3-C6-N7-O8 85°, 0.00
2: C1-O2-C3-C4 -62°; O2-C3-C6-N7 180°; C3-C6-N7-O8 89°, 0.16
3: C1-O2-C3-C4 -164°; O2-C3-C6-N7 -172°; C3-C6-N7-O8 -83°, 0.36
4: C1-O2-C3-C4 -51°; O2-C3-C6-N7 59°; C3-C6-N7-O8 74°, 0.86
5: C1-O2-C3-C4 56°; O2-C3-C6-N7 99°; C3-C6-N7-O8 85°, 1.76